Conformers of CP(C)/C=C/C=C/C=C\C1CC1 (computed, gas phase, atoms numbered as in the SMILES, hydrogens last, ±0.4 kJ/mol):

{"conformer": "1", "shape": "C1-P2-C4-C5 133°; C4-C5-C6-C7 -180°; C6-C7-C8-C9 -179°; C8-C9-C10-C11 -129°", "delta_e_kj_per_mol": 0.00}
{"conformer": "2", "shape": "C1-P2-C4-C5 121°; C4-C5-C6-C7 179°; C6-C7-C8-C9 180°; C8-C9-C10-C11 -36°", "delta_e_kj_per_mol": 6.17}
{"conformer": "3", "shape": "C1-P2-C4-C5 -21°; C4-C5-C6-C7 180°; C6-C7-C8-C9 -38°; C8-C9-C10-C11 134°", "delta_e_kj_per_mol": 6.71}
{"conformer": "4", "shape": "C1-P2-C4-C5 50°; C4-C5-C6-C7 -180°; C6-C7-C8-C9 -179°; C8-C9-C10-C11 -146°", "delta_e_kj_per_mol": 12.28}